Bonds broken and formed (computed, gas phase, 298.15 K, bond dissociation enthalpies in kcal/mol, from a machine-learned potential, ±0.4 kcal/mol)

CB(C)CC#N + ClCl → Cl + CB(CCl)CC#N; broken H-C in CB(C)CC#N 95.9, Cl-Cl in ClCl 57.8; formed H-Cl in Cl 103.0, C-Cl in CB(CCl)CC#N 77.1; ΔH 153.7 - 180.1 = -26.4 kcal/mol

CB(C)CCO + O → CO + CBCCO; broken C-B in CB(C)CCO 103.0, O-H in O 118.6; formed C-O in CO 91.8, B-H in CBCCO 103.6; ΔH 221.6 - 195.4 = 26.2 kcal/mol